# Calculated bonds broken and formed (isolated molecules, 298.15 K, bond dissociation enthalpies in kcal/mol, from a machine-learned potential, ±0.5 kcal/mol)

O=C1NC(S)C1C1CCC1 + ammonia (N) -> NC1NC(=O)C1C1CCC1 + hydrogen sulfide (S); broken C-S in O=C1NC(S)C1C1CCC1 74.4, N-H in ammonia (N) 107.2; formed C-N in NC1NC(=O)C1C1CCC1 90.0, S-H in hydrogen sulfide (S) 90.9; ΔH 181.6 - 180.9 = 0.7 kcal/mol